Computed tautomers (gas phase, 298.15 K, from a machine-learned potential, ±0.5 kcal/mol):

tautomer A	tautomer B	ΔH (A to B) (kcal/mol)	ΔG (A to B) (kcal/mol)
C=C(O)OCN=C(Cc1ccc(Cl)cc1)OC	COC(Cc1ccc(Cl)cc1)=NCOC(C)=O	-26.3	-27.2
C=C(O)Oc1cnc(-c2ccccc2)nc1	CC(=O)Oc1cnc(-c2ccccc2)nc1	-24.8	-25.3
O=C(C=C1C=CNC=C1)OO	O=C(Cc1ccncc1)OO	-9.0	-9.2
OOC(O)=Cc1ccncc1	O=C(Cc1ccncc1)OO	-21.9	-21.4
C=C1N=CNc2ccc(Cl)cc21	Cc1ncnc2ccc(Cl)cc12	-14.4	-14.2
C=C1NC=Nc2ccc(Cl)cc21	Cc1ncnc2ccc(Cl)cc12	-11.9	-11.9
C=CC(O)N=C(O)c1ccccc1	C=CC(O)NC(=O)c1ccccc1	-13.1	-13.3
COC(=O)CNC(O)C(=N)C=O	COC(=O)CNC(=O)C(N)C=O	-25.2	-26.1
COC(O)=CNC(O)C(=N)C=O	COC(=O)CNC(=O)C(N)C=O	-47.9	-48.9
COC(=O)CN=C(O)C(=N)CO	COC(=O)CNC(=O)C(N)C=O	-17.1	-17.5
COC(=O)CN=C(O)C(N)=CO	COC(=O)CNC(=O)C(N)C=O	-12.7	-13.7
CC(O)=C1CCN(C(=O)O)C1	CC(=O)C1CCN(C(=O)O)C1	-10.3	-9.9
C=C(O)C1CCN(C(=O)O)C1	CC(=O)C1CCN(C(=O)O)C1	-11.0	-11.2
C=C(O)OCOC(O)=NCCO	CC(=O)OCOC(=O)NCCO	-44.7	-44.6
CC(=O)OCOC(O)=NCCO	CC(=O)OCOC(=O)NCCO	-19.1	-18.4
C=C(O)OCOC(=O)NCCO	CC(=O)OCOC(=O)NCCO	-26.9	-26.2
CC(=N)OC=C(O)O	CC(=N)OCC(=O)O	-23.3	-23.7
NC1CCC1CCN=O	NC1CCC1CC=NO	-15.7	-14.9
COC(=O)COC(O)=C(O)C#N	COC(=O)COC(=O)C(O)C#N	-17.7	-18.1
COC(O)=COC(O)=C(O)C#N	COC(=O)COC(=O)C(O)C#N	-46.9	-46.9
COC(O)=COC(O)C(=O)C#N	COC(=O)COC(=O)C(O)C#N	-43.8	-43.0
COC(=O)COC(O)C(=O)C#N	COC(=O)COC(=O)C(O)C#N	-17.6	-17.3
C=C(O)Oc1cccc(OC(=C)O)c1	CC(=O)Oc1cccc(OC(C)=O)c1	-48.9	-49.3
C=C(O)Oc1cccc(OC(C)=O)c1	CC(=O)Oc1cccc(OC(C)=O)c1	-24.4	-24.3